Bonds broken and formed, computed (gas phase, 298.15 K, bond dissociation enthalpies in kJ/mol, from a machine-learned potential, ±2 kJ/mol)

C=CCC(=O)CP(=O)(OC)OC + Cl → C=CCC(=O)C(Cl)P(=O)(OC)OC + [H][H]
Broken: C-H in C=CCC(=O)CP(=O)(OC)OC 406.0, Cl-H in Cl 431.1
Formed: C-Cl in C=CCC(=O)C(Cl)P(=O)(OC)OC 313.4, H-H in [H][H] 435.4
ΔH = 837.1 - 748.8 = 88.3 kJ/mol

C=CCC(=O)C[N+](=O)[O-] + O → C=CC(O)C(=O)C[N+](=O)[O-] + [H][H]
Broken: C-H in C=CCC(=O)C[N+](=O)[O-] 334.8, O-H in O 496.4
Formed: C-O in C=CC(O)C(=O)C[N+](=O)[O-] 313.6, H-H in [H][H] 435.4
ΔH = 831.2 - 749.0 = 82.2 kJ/mol

C=CCCC(=O)CO + C → C=CCCC + O=CCO
Broken: C-C in C=CCCC(=O)CO 364.4, C-H in C 438.0
Formed: C-C in C=CCCC 375.2, C-H in O=CCO 382.7
ΔH = 802.4 - 757.9 = 44.5 kJ/mol